Calculated positions (Å) and forces (kcal/mol/Å, ±0.2), distorted molecules. Atoms in the order of the SMILES, hydrogens last

CC#CC[C@H](Cl)c1ccc(Cl)cc1:

Energy above the relaxed shape: 16.2 kcal/mol

atom x y z Fx Fy Fz
C1 -1.759 -1.848 -2.678 36.1 29.7 11.3
C2 -0.590 -0.883 -2.323 -270.0 -219.6 -82.5
C3 0.249 -0.204 -2.069 224.5 182.6 69.1
C4 1.323 0.710 -1.687 1.0 0.4 0.0
C5 0.870 1.635 -0.555 0.1 -0.5 -0.6
Cl6 2.205 2.794 -0.216 0.1 0.0 0.2
C7 0.478 0.901 0.694 0.1 -0.1 0.1
C8 -0.838 0.952 1.141 -0.2 1.0 -1.3
C9 -1.240 0.240 2.264 -0.3 -0.6 0.8
C10 -0.306 -0.529 2.941 0.1 -0.2 0.1
Cl11 -0.794 -1.426 4.340 0.2 0.1 -0.1
C12 1.017 -0.592 2.517 -0.1 -0.6 0.9
C13 1.401 0.125 1.395 0.4 0.3 -0.8
H14 -2.676 -1.293 -2.862 2.9 2.3 0.9
H15 -1.940 -2.546 -1.863 2.8 2.6 0.5
H16 -1.525 -2.422 -3.573 2.9 2.3 0.9
H17 1.626 1.321 -2.537 0.1 -0.3 0.5
H18 2.200 0.150 -1.360 -0.5 0.3 -0.2
H19 0.037 2.244 -0.896 0.0 0.2 0.1
H20 -1.561 1.552 0.604 0.3 -0.4 0.3
H21 -2.261 0.279 2.613 0.1 0.0 -0.1
H22 1.728 -1.195 3.064 -0.3 0.4 -0.2
H23 2.433 0.091 1.070 -0.2 0.1 0.1

O=CCOCCC(=O)O:

Energy above the relaxed shape: 56.1 kcal/mol

atom x y z Fx Fy Fz
O1 -2.273 -1.408 -2.474 -8.1 -8.3 -14.9
C2 -1.643 -0.637 -1.826 27.6 37.7 73.8
C3 -0.152 -0.209 -2.068 -8.0 -70.1 9.7
O4 0.441 0.463 -1.012 21.4 -42.6 50.4
C5 0.851 -0.548 0.042 -184.6 53.4 23.1
C6 1.064 0.245 1.335 107.7 -54.6 -110.7
C7 -0.050 0.827 1.917 -202.1 -55.1 -106.1
O8 -1.260 0.526 1.521 99.6 17.7 53.7
O9 0.219 1.847 2.551 -12.3 129.5 108.4
H10 -2.017 -0.110 -0.814 4.6 -20.6 -42.4
H11 -0.210 0.522 -2.781 -0.2 34.6 -57.9
H12 0.426 -1.150 -2.426 -17.1 36.3 9.1
H13 -0.095 -1.268 0.164 41.1 34.5 -1.7
H14 1.540 -1.140 -0.335 93.8 -51.7 -32.1
H15 1.851 0.907 0.920 -16.7 19.1 21.9
H16 1.662 -0.368 1.925 15.6 -26.6 40.6
H17 -0.604 2.334 2.918 37.9 -33.2 -24.9